## Bond strengths of CNC(C)N(C)C1CCCSC1C(=O)OC, calculated (gas phase, 298.15 K, some bonds left out, from a machine-learned potential, ±3 kJ/mol)

| bond | radicals formed | bond dissociation enthalpy (kJ/mol) |
| --- | --- | --- |
| C-N | C[CH]NC + C[N]C1CCCSC1C(=O)OC | 301 |
| C-N | C[N]C(C)NC + COC(=O)C1[CH]CCCS1 | 317 |
| C-N | C[NH] + C[CH]N(C)C1CCCSC1C(=O)OC | 325 |
| C-N | CNC(C)[N]C1CCCSC1C(=O)OC + methyl radical ([CH3]) | 326 |
| C-C | CN[CH]N(C)C1CCCSC1C(=O)OC + methyl radical ([CH3]) | 335 |
| C-N | methyl radical ([CH3]) + COC(=O)C1SCCCC1N(C)C(C)[NH] | 345 |
| C-O | CNC(C)N(C)C1CCCSC1C([O])=O + methyl radical ([CH3]) | 345 |
| C-C | CNC(C)N(C)C1[CH]SCCC1 + CO[C]=O | 359 |
| C-H | CN[C](C)N(C)C1CCCSC1C(=O)OC + hydrogen atom ([H]) | 375 |
| C-H | CNC(C)N(C)[C]1CCCSC1C(=O)OC + hydrogen atom ([H]) | 382 |
| C-H | [CH2]N(C(C)NC)C1CCCSC1C(=O)OC + hydrogen atom ([H]) | 383 |
| C-H | [CH2]NC(C)N(C)C1CCCSC1C(=O)OC + hydrogen atom ([H]) | 388 |
| C-H | CNC(C)N(C)C1CC[CH]SC1C(=O)OC + hydrogen atom ([H]) | 397 |
| N-H | C[N]C(C)N(C)C1CCCSC1C(=O)OC + hydrogen atom ([H]) | 399 |
| C-H | CNC(C)N(C)C1C[CH]CSC1C(=O)OC + hydrogen atom ([H]) | 410 |
| C-H | CNC(C)N(C)C1[CH]CCSC1C(=O)OC + hydrogen atom ([H]) | 417 |
| C-H | [CH2]OC(=O)C1SCCCC1N(C)C(C)NC + hydrogen atom ([H]) | 419 |
| C-O | CNC(C)N(C)C1CCCSC1[C]=O + methoxy radical (C[O]) | 421 |
| C-H | [CH2]C(NC)N(C)C1CCCSC1C(=O)OC + hydrogen atom ([H]) | 427 |